**Conformers of C=C/C=C(\CC#N)C(=O)SC, calculated (isolated molecules, atoms numbered as in the SMILES, hydrogens last, machine-learned potential, ±0.1 kcal/mol)**

conformer: shape | relative energy (kcal/mol)
1: C1-C2-C3-C4 179°; C3-C4-C5-C6 69°; C3-C4-C8-O9 178°; C4-C8-S10-C11 180° | 0.00
2: C1-C2-C3-C4 -180°; C3-C4-C5-C6 -85°; C3-C4-C8-O9 -2°; C4-C8-S10-C11 -179° | 1.33
3: C1-C2-C3-C4 -41°; C3-C4-C5-C6 97°; C3-C4-C8-O9 161°; C4-C8-S10-C11 178° | 2.30